# Reaction enthalpies from bond strengths, calculated (isolated molecules, 298.15 K, bond dissociation enthalpies in kcal/mol, ±0.5 kcal/mol)

C=CCC(C)CC1CC1 + bromine (BrBr) → bromocyclopropane (BrC1CC1) + C=CCC(C)CBr: ΔH -5.5 kcal/mol
  broken: C-C in C=CCC(C)CC1CC1 98.3, Br-Br in bromine (BrBr) 46.0
  formed: C-Br in bromocyclopropane (BrC1CC1) 77.5, C-Br in C=CCC(C)CBr 72.3